Conformers of C[Si](C)(C)NC(=S)Nc1ccccc1, calculated (isolated molecules, atoms numbered as in the SMILES, hydrogens last, ±0.4 kJ/mol)

{"conformer": "1", "shape": "C1-Si2-N5-C6 -64°; Si2-N5-C6-S7 -1°; N5-C6-N8-C9 -2°; C6-N8-C9-C10 -53°", "relative_energy_kj_per_mol": 0.00}
{"conformer": "2", "shape": "C1-Si2-N5-C6 64°; Si2-N5-C6-S7 -1°; N5-C6-N8-C9 -177°; C6-N8-C9-C10 138°", "relative_energy_kj_per_mol": 13.89}
{"conformer": "3", "shape": "C1-Si2-N5-C6 -103°; Si2-N5-C6-S7 -136°; N5-C6-N8-C9 37°; C6-N8-C9-C10 -147°", "relative_energy_kj_per_mol": 16.88}
{"conformer": "4", "shape": "C1-Si2-N5-C6 172°; Si2-N5-C6-S7 -154°; N5-C6-N8-C9 -178°; C6-N8-C9-C10 44°", "relative_energy_kj_per_mol": 18.14}